Computed bond dissociation enthalpies of CC#CC=NOC(C)=O (gas phase, 298.15 K, from a machine-learned potential, ±2 kJ/mol)

| bond | radicals formed | bond dissociation enthalpy (kJ/mol) |
| --- | --- | --- |
| C-C | [CH3] (methyl radical) + [C]#CC=NOC(C)=O | 534 |
| C-C | [C]#CC + [CH]=NOC(C)=O | 547 |
| N-O | CC#CC=[N] + CC([O])=O | 218 |
| C-O | CC#CC=N[O] + C[C]=O (acetyl radical) | 302 |
| C-C | CC#CC=NO[C]=O + [CH3] (methyl radical) | 386 |
| C-H | [CH2]C#CC=NOC(C)=O + [H] (hydrogen atom) | 371 |
| C-H | CC#C[C]=NOC(C)=O + [H] (hydrogen atom) | 416 |
| C-H | [CH2]C(=O)ON=CC#CC + [H] (hydrogen atom) | 413 |